## Computed geometry (gas phase, Å, at the energy minimum)

### CC(=O)[C@@H]1C[C@@H](Br)[C@H](C(N)=O)[C@@H](C)C1, C10H16BrNO2

Rotational constants (GHz): 0.665, 0.411, 0.304

30
CC(=O)[C@@H]1C[C@@H](Br)[C@H](C(N)=O)[C@@H](C)C1
H 0.282 3.050 0.208
C -0.578 2.381 0.190
O 2.050 -1.967 -1.122
C 0.133 -1.875 0.858
H -1.107 2.491 1.139
H -4.169 0.706 -1.672
H -0.454 -1.593 -1.205
O -1.798 0.485 -2.331
H 0.360 0.858 -0.985
H 1.952 -1.186 1.763
H -3.916 0.234 -0.045
H 1.689 1.211 1.110
H -1.241 2.707 -0.610
C -2.239 0.366 -1.204
H 3.001 0.835 -0.828
C 3.378 -0.118 -0.452
Br -2.401 -2.667 -0.135
H 0.465 -2.890 0.656
C -1.336 -0.014 -0.040
H -0.364 -1.867 1.831
N -3.540 0.619 -0.892
C 2.231 -1.086 -0.310
C -0.861 -1.452 -0.208
H 3.858 0.075 0.507
H -1.878 0.073 0.907
C 0.845 0.520 1.085
H 4.095 -0.515 -1.164
C -0.130 0.940 -0.009
H 0.348 0.602 2.056
C 1.325 -0.922 0.904

### CC(=O)[C@@H]1C[C@H](C)[C@H]1C(C)(C)C, C11H20O

Rotational constants (GHz): 1.144, 0.737, 0.566

32
CC(=O)[C@@H]1C[C@H](C)[C@H]1C(C)(C)C
O -2.664 -0.588 -0.873
H -0.326 -1.737 2.644
C 1.667 1.615 -0.425
H 0.881 -2.758 -0.658
H 1.098 -0.782 3.051
C 0.532 1.967 1.758
H -2.802 -1.840 -3.067
C -0.293 -0.824 -0.897
C 0.215 -2.079 -0.129
H 1.583 1.286 -1.461
H -0.467 3.314 -0.396
H -0.622 -2.642 0.288
H 2.481 1.061 0.045
C -1.677 -0.954 -1.474
H -1.048 -0.056 0.947
H 1.278 -2.468 2.569
H -1.692 2.153 0.143
H -0.387 1.845 2.334
H -1.168 -2.525 -2.843
C -0.735 2.256 -0.370
H 1.330 1.433 2.275
H 0.789 3.027 1.748
H 1.951 2.668 -0.439
H -1.356 -0.943 -3.581
C 0.352 1.445 0.333
C 0.716 -1.552 2.382
C -1.768 -1.614 -2.827
H 0.418 -0.551 -1.678
C 0.825 -1.136 0.931
H 1.864 -0.925 0.669
H -0.873 1.920 -1.399
C -0.102 -0.014 0.399

### CC(=O)[C@@H]1C[C@@H](/C=N\O)[C@@]2(OCc3nn[nH]n3)CCS[C@@H]2C1, C13H19N5O3S

Rotational constants (GHz): 0.305, 0.194, 0.166

41
CC(=O)[C@@H]1C[C@@H](/C=N\O)[C@@]2(OCc3nn[nH]n3)CCS[C@@H]2C1
H 0.300 -2.470 1.816
H 3.188 -4.594 0.600
C 0.838 -1.113 -1.349
O 0.223 1.042 0.427
N 2.247 3.591 0.750
H 1.649 -0.422 -1.122
N 2.109 4.553 1.646
H 1.427 -4.598 0.901
C 0.827 -2.201 -0.277
H -0.331 0.526 -2.115
C -0.843 0.218 -0.051
H 2.890 5.053 2.037
C 0.540 2.170 -0.367
S -1.633 -0.256 2.462
C -0.477 -0.323 -1.446
C -2.172 0.948 0.111
H 2.476 -3.530 1.822
H -2.973 0.302 -0.250
N 0.127 3.992 1.297
H -1.753 2.087 1.908
H -3.360 1.334 1.899
H -2.221 1.874 -0.459
C 2.324 -3.983 0.842
C 0.982 3.254 0.549
O -2.479 0.640 -2.984
C -2.320 1.209 1.609
N 0.864 4.816 1.993
H -1.584 -2.228 -1.895
H 1.075 -1.555 -2.317
H 0.112 -2.988 -0.550
C -0.931 -0.946 0.934
H -3.214 0.782 -3.584
O 3.103 -2.576 -0.906
C 2.179 -2.891 -0.190
H -1.655 -1.656 0.526
C -1.569 -1.156 -2.049
H 1.346 1.940 -1.067
H -0.326 2.519 -0.931
H 1.141 -0.954 1.478
C 0.399 -1.656 1.097
N -2.522 -0.752 -2.798

### CC(=O)[C@@H]1C[C@@H](/C=N\O)[C@@]2(OCc3nn[nH]n3)CCS[C@H]2C1, C13H19N5O3S

Rotational constants (GHz): 0.343, 0.256, 0.238

41
CC(=O)[C@@H]1C[C@@H](/C=N\O)[C@@]2(OCc3nn[nH]n3)CCS[C@H]2C1
H 2.886 1.721 0.289
H 1.598 -0.362 0.406
N -0.526 0.570 3.157
H -4.138 -0.715 -2.392
H -1.765 -2.526 -0.973
H 1.356 -1.898 1.879
O -0.562 -1.752 1.093
C 0.471 -0.152 2.657
S 1.876 -2.383 -0.840
H 2.581 3.448 0.499
N 0.100 1.698 3.443
H -1.627 2.008 -1.217
C -1.246 0.185 -0.157
C -1.017 1.116 -1.350
C -0.373 -1.088 -0.172
C -2.683 -0.157 0.148
H -0.375 2.512 3.795
H -2.970 -0.160 1.192
H 2.343 0.417 -1.749
H -1.320 0.648 -2.283
C 0.355 -1.556 2.150
C 0.459 1.484 -1.441
C 1.279 0.205 -1.633
H -0.921 0.747 0.716
H 0.354 -3.776 -2.087
H 0.090 -3.917 -0.339
H 2.868 2.767 -1.131
C 0.932 2.349 -0.278
C -0.776 -2.133 -1.204
O -3.301 -0.496 -1.978
H -0.018 -2.193 2.950
C 0.284 -3.225 -1.154
C 2.412 2.598 -0.156
N 1.641 0.531 2.656
H 0.620 2.111 -2.326
N -3.659 -0.457 -0.617
O 0.147 2.841 0.507
H 0.957 -0.271 -2.560
C 1.102 -0.775 -0.473
H -0.820 -1.676 -2.192
N 1.384 1.711 3.162